**Computed electron affinities of radicals (gas phase, 298.15 K, ±0.02 eV)**

radical: anion | electron affinity (eV)
- O=C([CH]Br)OCF: O=C([CH-]Br)OCF | 2.396
- O=C([CH]C1CC1)OCF: O=C([CH-]C1CC1)OCF | 1.870
- O=C([CH]CO)OCBr: O=C([CH-]CO)OCBr | 2.521
- [O]CCC(=O)OCBr: O=C(CC[O-])OCBr | 2.649